Computed vibrations (isolated molecules, harmonic)

N=C(C=O)CC1CC1, C6H9NO

Harmonic vibrations (cm^-1): 56, 95, 149, 154, 233, 354, 366, 442, 522, 638, 780, 803, 822, 851, 862, 935, 973, 1027, 1044, 1057, 1082, 1106, 1145, 1160, 1205, 1227, 1268, 1304, 1371, 1406, 1449, 1461, 1477, 1520, 1683, 1761, 2987, 3036, 3076, 3143, 3150, 3156, 3230, 3244, 3442
Zero-point energy: 372 kJ/mol
Entropy at 298.15 K (vibrations below 60 cm^-1 counted as 60): 375.3 J/(mol K)
Rotational constants (GHz): 4.572, 1.156, 0.980

N=C(C=O)CC1CCC1, C7H11NO

Harmonic vibrations (cm^-1): 44, 90, 117, 151, 170, 224, 330, 402, 444, 505, 595, 676, 770, 802, 808, 845, 907, 936, 942, 974, 991, 1040, 1066, 1103, 1130, 1149, 1207, 1223, 1260, 1268, 1275, 1277, 1298, 1316, 1369, 1383, 1441, 1460, 1483, 1492, 1518, 1681, 1763, 2986, 3031, 3036, 3053, 3060, 3069, 3072, 3111, 3120, 3136, 3456
Zero-point energy: 449 kJ/mol
Entropy at 298.15 K (vibrations below 60 cm^-1 counted as 60): 395.6 J/(mol K)
Rotational constants (GHz): 3.782, 0.844, 0.744